Distorted molecules: calculated positions (pm) and forces (nN, ±0.014); atoms in the order of the SMILES, hydrogens last

**O=C(/C=C/C(F)(F)F)C[N+](=O)[O-]**

Energy above the relaxed shape: 219 zJ

atom x y z Fx Fy Fz
O1 74.9 -209.4 53.4 1.234 -2.214 0.013
C2 75.0 -104.0 -5.5 1.552 -4.116 0.497
C3 -18.9 -11.2 38.9 5.268 13.927 -12.186
C4 -107.2 -9.6 125.1 -6.799 -3.243 8.271
C5 -202.3 97.5 167.4 0.145 0.445 -0.394
F6 -328.7 56.2 154.2 0.228 -0.060 -0.015
F7 -188.6 209.5 96.5 0.018 -0.111 0.040
F8 -183.6 128.3 296.1 0.051 -0.127 -0.137
C9 179.0 -81.9 -114.7 -0.380 0.494 0.133
N10 132.0 17.5 -214.7 -0.018 0.157 -0.019
O11 187.3 126.3 -217.6 0.021 -0.053 -0.005
O12 37.7 -16.7 -284.3 -0.008 -0.054 -0.011
H13 -10.1 101.3 -25.1 -0.313 -4.963 2.774
H14 -114.7 -103.4 178.4 -0.907 -0.067 0.923
H15 195.8 -175.7 -166.6 -0.090 -0.014 0.099
H16 270.8 -43.5 -71.1 -0.007 -0.004 0.017

**C=CC/C=N\OC(=O)COC**

Energy above the relaxed shape: 324 zJ

atom x y z Fx Fy Fz
C1 -285.6 -298.5 -119.7 -1.784 -1.749 3.346
C2 -221.0 -184.0 -90.8 -1.896 -2.982 2.495
C3 -240.7 -112.9 41.3 -4.099 3.050 -0.852
C4 -119.0 -99.3 126.3 -18.483 -16.437 3.883
N5 -27.5 -35.5 113.8 20.953 15.825 -3.164
O6 -40.2 54.8 1.5 0.987 1.578 -1.031
C7 62.2 152.5 -17.1 -2.128 -0.256 -1.329
O8 45.1 232.2 -107.3 0.773 -2.489 2.823
C9 177.2 144.4 81.6 -3.155 7.844 2.943
O10 268.3 255.1 60.8 -0.998 -3.010 0.064
C11 351.7 223.2 -50.0 2.580 3.206 2.253
H12 -269.7 -367.4 -202.3 0.239 1.146 -0.322
H13 -358.1 -345.8 -40.2 2.158 1.931 -2.475
H14 -146.6 -145.3 -151.6 1.849 1.156 -2.009
H15 -275.6 -5.4 10.7 0.920 -2.759 1.320
H16 -325.4 -158.9 101.5 1.805 0.708 -1.314
H17 -104.2 -172.2 210.3 -0.961 0.806 -0.980
H18 131.8 158.7 187.6 1.074 -0.251 -2.898
H19 221.1 53.6 83.9 2.609 -4.816 -0.392
H20 428.8 304.9 -55.4 -1.376 -1.164 -0.158
H21 405.3 131.9 -36.9 0.525 -1.406 0.547
H22 296.3 218.8 -137.6 -1.590 0.068 -2.747